Conformers of CC(C)COCCC#N (calculated, isolated molecules, atoms numbered as in the SMILES, hydrogens last, ±0.1 kcal/mol)

conformer	shape	energy above the lowest (kcal/mol)
1	C1-C2-C4-O5 61°; C2-C4-O5-C6 -179°; C4-O5-C6-C7 -179°; O5-C6-C7-C8 -180°	0.00
2	C1-C2-C4-O5 176°; C2-C4-O5-C6 178°; C4-O5-C6-C7 -174°; O5-C6-C7-C8 65°	0.29
3	C1-C2-C4-O5 -62°; C2-C4-O5-C6 180°; C4-O5-C6-C7 180°; O5-C6-C7-C8 180°	0.34
4	C1-C2-C4-O5 -62°; C2-C4-O5-C6 179°; C4-O5-C6-C7 -174°; O5-C6-C7-C8 65°	0.63
5	C1-C2-C4-O5 -57°; C2-C4-O5-C6 -76°; C4-O5-C6-C7 -177°; O5-C6-C7-C8 179°	0.96